Calculated deprotonation enthalpies (gas phase, 298.15 K, machine-learned potential, ±2 kJ/mol)

**OCC=CCS**

ion formed	atom	deprotonation enthalpy (kJ/mol)
OCC=CC[S-]	S	1439
[O-]CC=CCS	O	1544

**C#CCC(C)(C)C(C)C**

ion formed	atom	deprotonation enthalpy (kJ/mol)
[C-]#CCC(C)(C)C(C)C	C	1582

**OC1CCCC(O)N1**

ion formed	atom	deprotonation enthalpy (kJ/mol)
[O-]C1CCCC(O)N1	O	1538
OC1CCCC(O)[N-]1	N	1561

**Nc1ccc2nc(C(F)(F)F)[nH]c2c1**

ion formed	atom	deprotonation enthalpy (kJ/mol)
Nc1ccc2nc(C(F)(F)F)[n-]c2c1	N	1387
[NH-]c1ccc2nc(C(F)(F)F)[nH]c2c1	N	1493